# Calculated reaction energies (gas phase, 298.15 K, from a machine-learned potential, ±0.6 kcal/mol)

| reaction | ΔH (kcal/mol) | Gibbs energy of reaction (kcal/mol) |
| --- | --- | --- |
| CN(CC#N)C(=O)CO ⇌ CN(CC#N)C(=O)C=O + [H][H] | 25.1 | 15.7 |
| CN(CC#N)C(=O)CO + C ⇌ CC#N + CN(C)C(=O)CO | -1.3 | -2.9 |
| CN(CC#N)C(=O)CO + O ⇌ CN(CC(N)=O)C(=O)CO | -22.6 | -10.9 |
| CN(CC#N)C(=O)CO + ClCl ⇌ CN(CC#N)C(=O)C(O)Cl + Cl | -31.0 | -30.0 |
| CN(CC#N)C(=O)CS + C ⇌ CCS + CN(C=O)CC#N | 5.2 | 2.8 |
| CN(CC#N)C(=O)CS + O ⇌ CNCC#N + O=C(O)CS | 4.5 | 2.7 |
| CN(CC#N)C(=O)CS + O ⇌ CN(CC(N)=O)C(=O)CS | -22.7 | -11.3 |
| CN(CC#N)C(=O)CS + ClCl ⇌ CN(C(=O)CS)C(Cl)C#N + Cl | -25.9 | -25.2 |
| CN(CC=O)C(=O)CF + CN ⇌ CN=CCN(C)C(=O)CF + O | -5.2 | -3.9 |
| CN(CC=O)C(=O)CF + ClCl ⇌ CN(CC=O)C(=O)C(F)Cl + Cl | -28.4 | -27.4 |
| CN(CC=O)C(=O)CF + CO ⇌ COC(O)CN(C)C(=O)CF | -14.7 | -1.3 |
| CN(CC=O)C(=O)CF + C ⇌ C=O + CCN(C)C(=O)CF | 9.4 | 8.3 |
| CN(CC=O)C(=O)CN + CN ⇌ CN=CCN(C)C(=O)CN + O | -4.6 | -3.2 |
| CN(CC=O)C(=O)CN + ClCl ⇌ CN(CC=O)C(=O)C(N)Cl + Cl | -32.6 | -31.3 |
| CN(CC=O)C(=O)CN + CO ⇌ COC(O)CN(C)C(=O)CN | -15.1 | -1.6 |
| CN(CC=O)C(=O)CN + C#N ⇌ CN(CC(O)C#N)C(=O)CN | -16.8 | -4.8 |
| CN(CC=O)C(=O)CO + [H][H] ⇌ CN(CCO)C(=O)CO | -18.8 | -10.1 |
| CN(CC=O)C(=O)CO + ClCl ⇌ CN(C(=O)CO)C(Cl)C=O + Cl | -27.9 | -27.5 |
| CN(CC=O)C(=O)CO + CN ⇌ CN=CCN(C)C(=O)CO + O | -5.1 | -4.4 |
| CN(CC=O)C(=O)CO + O ⇌ CNCC=O + O=C(O)CO | 7.4 | 5.7 |
| CN(CC=O)C(=O)CS + O ⇌ CNCC=O + O=C(O)CS | 6.9 | 5.0 |
| CN(CC=O)C(=O)CS + CO ⇌ COC(O)CN(C)C(=O)CS | -14.1 | -0.4 |
| CN(CC=O)C(=O)CS + OO ⇌ CN(CC(=O)O)C(=O)CS + O | -88.2 | -86.4 |
| CN(CC=O)C(=O)CS + NO ⇌ CN(CC=NO)C(=O)CS + O | -12.7 | -11.5 |
| CN(CCN)C(=O)CN + ClCl ⇌ CN(CC(N)Cl)C(=O)CN + Cl | -36.1 | -35.1 |
| CN(CCN)C(=O)CN + C ⇌ CCN + CN(C=O)CCN | 6.8 | 5.0 |
| CN(CCN)C(=O)CN + ClCl ⇌ NCCN(CCl)C(=O)CN + Cl | -30.0 | -29.4 |
| CN(CCN)C(=O)CN + C ⇌ CCN + CN(C)C(=O)CN | 5.4 | 2.5 |
| CN(CCN)C(=O)CS + C ⇌ CC(=O)N(C)CCN + CS | 2.1 | 0.5 |
| CN(CCN)C(=O)CS + ClCl ⇌ CN(C(=O)CS)C(Cl)CN + Cl | -32.3 | -31.3 |
| CN(CCN)C(=O)CS + C ⇌ CCN(C)C(=O)CS + CN | 5.5 | 3.0 |
| CN(CCN)C(=O)CS + ClCl ⇌ CN(CC(N)Cl)C(=O)CS + Cl | -35.3 | -34.5 |
| CN(CCO)C(=O)CO ⇌ CN(CC=O)C(=O)CO + [H][H] | 18.8 | 10.1 |
| CN(CCO)C(=O)CO + ClCl ⇌ CN(C(=O)CO)C(Cl)CO + Cl | -29.2 | -28.5 |
| CN(CCO)C(=O)CO + C ⇌ CCO + CN(C=O)CCO | 8.0 | 5.8 |
| CN(CCO)C(=O)CO + C ⇌ CCO + CN(C)C(=O)CO | 5.3 | 2.3 |
| CN(CCO)C(=O)CS + ClCl ⇌ CN(CC(O)Cl)C(=O)CS + Cl | -34.8 | -34.0 |
| CN(CCO)C(=O)CS + ClCl ⇌ O=C(CS)N(CCl)CCO + Cl | -30.9 | -30.4 |
| CN(CCO)C(=O)CS + C ⇌ CCO + CN(C)C(=O)CS | 5.9 | 2.8 |
| CN(CCO)C(=O)CS ⇌ CN(CC=O)C(=O)CS + [H][H] | 19.0 | 10.1 |
| CN(CCl)C(=O)CO + ClCl ⇌ O=C(CO)N(CCl)CCl + Cl | -28.2 | -27.4 |
| CN(CCl)C(=O)CO + C ⇌ CC(=O)N(C)CCl + CO | 6.2 | 3.8 |
| CN(CCl)C(=O)CO + C ⇌ CCO + CN(C=O)CCl | 8.1 | 5.6 |
| CN(CCl)C(=O)CO + O ⇌ CNCCl + O=C(O)CO | 3.3 | 1.9 |
| CN(CF)C(=O)CCN + ClCl ⇌ CN(CF)C(=O)CC(N)Cl + Cl | -33.9 | -33.1 |
| CN(CF)C(=O)CCN + ClCl ⇌ CN(CF)C(=O)C(Cl)CN + Cl | -28.0 | -27.3 |
| CN(CF)C(=O)CCN + C ⇌ CCC(=O)N(C)CF + CN | 5.7 | 3.4 |
| CN(CF)C(=O)CCN + O ⇌ CNCF + NCCC(=O)O | 2.1 | 0.8 |